# Conformers, calculated (gas phase, atoms numbered as in the SMILES, hydrogens last, ±0.1 kcal/mol)

## N#CCC(=O)/C=C/CS

{"conformer": "1", "shape": "C2-C3-C4-O5 -142°; C3-C4-C6-C7 -179°; C6-C7-C8-S9 -115°; C7-C8-S9-H16 59°", "delta_e_kcal_per_mol": 0.00}
{"conformer": "2", "shape": "C2-C3-C4-O5 144°; C3-C4-C6-C7 179°; C6-C7-C8-S9 -118°; C7-C8-S9-H16 59°", "delta_e_kcal_per_mol": 0.07}
{"conformer": "3", "shape": "C2-C3-C4-O5 -119°; C3-C4-C6-C7 6°; C6-C7-C8-S9 121°; C7-C8-S9-H16 -55°", "delta_e_kcal_per_mol": 0.10}
{"conformer": "4", "shape": "C2-C3-C4-O5 -137°; C3-C4-C6-C7 -178°; C6-C7-C8-S9 2°; C7-C8-S9-H16 -68°", "delta_e_kcal_per_mol": 0.54}
{"conformer": "5", "shape": "C2-C3-C4-O5 0°; C3-C4-C6-C7 0°; C6-C7-C8-S9 -117°; C7-C8-S9-H16 62°", "delta_e_kcal_per_mol": 0.81}

## O=C(C[N+](=O)[O-])[C@H](O)CCO

{"conformer": "1", "shape": "O1-C2-C3-N4 -115°; C2-C3-N4-O5 -153°; O1-C2-C7-O8 171°; C2-C7-O8-H15 -100°; C2-C7-C9-C10 64°; hydrogen bond O8-H···O11 1.87 Å", "delta_e_kcal_per_mol": 0.00}
{"conformer": "2", "shape": "O1-C2-C3-N4 93°; C2-C3-N4-O5 -132°; O1-C2-C7-O8 -173°; C2-C7-O8-H15 61°; C2-C7-C9-C10 67°; hydrogen bond O8-H···O6 2.03 Å", "delta_e_kcal_per_mol": 0.31}
{"conformer": "3", "shape": "O1-C2-C3-N4 -13°; C2-C3-N4-O5 95°; O1-C2-C7-O8 -8°; C2-C7-O8-H15 11°; C2-C7-C9-C10 63°; hydrogen bond O8-H···O1 2.02 Å", "delta_e_kcal_per_mol": 0.65}
{"conformer": "4", "shape": "O1-C2-C3-N4 129°; C2-C3-N4-O5 -29°; O1-C2-C7-O8 157°; C2-C7-O8-H15 -172°; C2-C7-C9-C10 -172°; hydrogen bond O8-H···O11 1.98 Å", "delta_e_kcal_per_mol": 1.85}
{"conformer": "5", "shape": "O1-C2-C3-N4 96°; C2-C3-N4-O5 -140°; O1-C2-C7-O8 -172°; C2-C7-O8-H15 63°; C2-C7-C9-C10 -178°; hydrogen bond O8-H···O6 2.03 Å; hydrogen bond O11-H···O8 2.04 Å", "delta_e_kcal_per_mol": 2.52}